Isomers (calculated, gas phase, 298.15 K, from a machine-learned potential, ±1 kJ/mol):

C10H16O4S:

isomer,ΔH relative to the lowest isomer listed (kJ/mol)
C=C[C@H](C[C@H](C=C)C(=O)OC)S(C)(=O)=O,0.0
C=C[C@@H](C[C@H](C=C)S(C)(=O)=O)C(=O)OC,1.1

C4H6F3NO2Si:

isomer,ΔH relative to the lowest isomer listed (kJ/mol)
O=C(CC(F)(F)F)O/N=C\[SiH3],0.0
O=C(CC(F)(F)F)O/N=C/[SiH3],1.0

C11H22Si:

isomer,ΔH relative to the lowest isomer listed (kJ/mol)
CC[C@@H]1CCC=C[C@H]1[Si](C)(C)C,0.0
CC[C@@H]1CCC=C[C@@H]1[Si](C)(C)C,4.5

C15H25NO2:

isomer,ΔH relative to the lowest isomer listed (kJ/mol)
CC(=O)N[C@@H]1CCC[C@@]23CCOC[C@H]2CCC[C@@H]13,0.0
CC(=O)N[C@@H]1CCC[C@@]23CCOC[C@@H]2CCC[C@H]13,0.5
CC(=O)N[C@@H]1CCC[C@]23CCOC[C@@H]2CCC[C@@H]13,29.9
CC(=O)N[C@@H]1CCC[C@@]23CCOC[C@H]2CCC[C@H]13,40.8

C7H12F2S:

isomer,ΔH relative to the lowest isomer listed (kJ/mol)
CS[C@@H]1CCC[C@H]1C(F)F,0.0
CS[C@@H]1CCC[C@@H]1C(F)F,5.1

C10H9NO4:

isomer,ΔH relative to the lowest isomer listed (kJ/mol)
O=C(O)[C@H]1NC(=O)[C@@H]1Oc1ccccc1,0.0
O=C(O)[C@@H]1NC(=O)[C@@H]1Oc1ccccc1,1.2

C12H20ClO4P:

isomer,ΔH relative to the lowest isomer listed (kJ/mol)
CCO[C@@H]1[C@@H](Cl)[C@H](P(C)C)C[C@]1(C=O)C(=O)OC,0.0
CCO[C@@H]1[C@@H](Cl)[C@H](P(C)C)C[C@@]1(C=O)C(=O)OC,1.4
CCO[C@@H]1[C@@H](Cl)[C@@H](P(C)C)C[C@]1(C=O)C(=O)OC,4.1
CCO[C@@H]1[C@@H](Cl)[C@@H](P(C)C)C[C@@]1(C=O)C(=O)OC,5.1

C16H22N2O3:

isomer,ΔH relative to the lowest isomer listed (kJ/mol)
CO[C@@]1(COc2ccccc2C)C[C@H](C(=O)C2CC2)NN1,0.0
CO[C@@]1(COc2ccccc2C)C[C@@H](C(=O)C2CC2)NN1,12.0